## Bonds broken and formed (computed, gas phase, 298.15 K, bond dissociation enthalpies in kJ/mol, machine-learned potential, ±2 kJ/mol)

CC(=O)NCOC(=O)CS + OO → O + CC(=O)NCOC(=O)C(O)S; broken H-C in CC(=O)NCOC(=O)CS 352.5, O-O in OO 209.5; formed H-O in O 496.4, C-O in CC(=O)NCOC(=O)C(O)S 330.7; ΔH 562.0 - 827.1 = -265.1 kJ/mol

COC(=O)C=[N+](C)[O-] + N → C[N+]([O-])=CN + COC=O; broken C-C in COC(=O)C=[N+](C)[O-] 452.1, N-H in N 448.6; formed C-N in C[N+]([O-])=CN 470.1, C-H in COC=O 415.9; ΔH 900.7 - 886.0 = 14.7 kJ/mol

N#CCC1C(=O)OCC1c1ccc(F)cc1 + CCl → C + N#CCC1C(=O)OCC1c1ccc(F)c(Cl)c1; broken H-C in N#CCC1C(=O)OCC1c1ccc(F)cc1 482.9, C-Cl in CCl 349.7; formed H-C in C 438.0, C-Cl in N#CCC1C(=O)OCC1c1ccc(F)c(Cl)c1 403.1; ΔH 832.6 - 841.1 = -8.5 kJ/mol

CCc1cnc(S(C)(=O)=O)cn1 + OO → CC(O)c1cnc(S(C)(=O)=O)cn1 + O; broken C-H in CCc1cnc(S(C)(=O)=O)cn1 362.5, O-O in OO 209.5; formed C-O in CC(O)c1cnc(S(C)(=O)=O)cn1 345.3, H-O in O 496.4; ΔH 572.0 - 841.7 = -269.7 kJ/mol

COC1CCN(S)C1 + CCl → CS + COC1CCN(Cl)C1; broken S-N in COC1CCN(S)C1 253.4, C-Cl in CCl 349.7; formed S-C in CS 311.1, N-Cl in COC1CCN(Cl)C1 234.9; ΔH 603.1 - 546.0 = 57.1 kJ/mol

N#Cc1ccc2c(C(N)=O)c[nH]c2c1 + Cl → NC(=O)Cl + N#Cc1ccc2cc[nH]c2c1; broken C-C in N#Cc1ccc2c(C(N)=O)c[nH]c2c1 455.9, Cl-H in Cl 431.1; formed C-Cl in NC(=O)Cl 353.2, C-H in N#Cc1ccc2cc[nH]c2c1 503.4; ΔH 887.0 - 856.6 = 30.4 kJ/mol